Conformers of CO/C(COC(F)(F)F)=N/COC(F)(F)F, computed (isolated molecules, atoms numbered as in the SMILES, hydrogens last, ±0.4 kJ/mol):

conformer: shape | ΔE (kJ/mol)
1: C1-O2-C3-C4 177°; O2-C3-C4-O5 133°; C3-C4-O5-C6 174°; C4-O5-C6-F7 -179°; C3-N10-C11-O12 -42° | 0.0
2: C1-O2-C3-C4 -178°; O2-C3-C4-O5 -133°; C3-C4-O5-C6 -173°; C4-O5-C6-F7 -60°; C3-N10-C11-O12 47° | 0.3
3: C1-O2-C3-C4 -176°; O2-C3-C4-O5 -127°; C3-C4-O5-C6 -171°; C4-O5-C6-F7 -58°; C3-N10-C11-O12 148° | 1.4
4: C1-O2-C3-C4 -175°; O2-C3-C4-O5 -136°; C3-C4-O5-C6 84°; C4-O5-C6-F7 -58°; C3-N10-C11-O12 153° | 2.0
5: C1-O2-C3-C4 177°; O2-C3-C4-O5 129°; C3-C4-O5-C6 173°; C4-O5-C6-F7 59°; C3-N10-C11-O12 -152° | 3.2